Calculated conformers (isolated molecules, atoms numbered as in the SMILES, hydrogens last, ±0.004 eV)

**C[S@](=O)/C=N/OC(=O)Cc1ccc(N)cc1**

conformer: shape, energy above the lowest (eV)
- 1: C1-S2-C4-N5 -100°; C4-N5-O6-C7 -161°; N5-O6-C7-O8 -176°; O6-C7-C9-C10 63°; C7-C9-C10-C11 39°, 0.000
- 2: C1-S2-C4-N5 -24°; C4-N5-O6-C7 -178°; N5-O6-C7-O8 3°; O6-C7-C9-C10 85°; C7-C9-C10-C11 74°, 0.028
- 3: C1-S2-C4-N5 -27°; C4-N5-O6-C7 178°; N5-O6-C7-O8 -5°; O6-C7-C9-C10 -86°; C7-C9-C10-C11 -73°, 0.028
- 4: C1-S2-C4-N5 -28°; C4-N5-O6-C7 -177°; N5-O6-C7-O8 -3°; O6-C7-C9-C10 -85°; C7-C9-C10-C11 102°, 0.031
- 5: C1-S2-C4-N5 -98°; C4-N5-O6-C7 -172°; N5-O6-C7-O8 8°; O6-C7-C9-C10 88°; C7-C9-C10-C11 -105°, 0.051

**C[S@](=O)/C=N\OC(=O)Cc1ccc(N)cc1**

- 1: C1-S2-C4-N5 -76°; C4-N5-O6-C7 172°; N5-O6-C7-O8 0°; O6-C7-C9-C10 41°; C7-C9-C10-C11 -97°, 0.000
- 2: C1-S2-C4-N5 -76°; C4-N5-O6-C7 167°; N5-O6-C7-O8 -1°; O6-C7-C9-C10 52°; C7-C9-C10-C11 -106°, 0.016
- 3: C1-S2-C4-N5 -75°; C4-N5-O6-C7 172°; N5-O6-C7-O8 178°; O6-C7-C9-C10 -75°; C7-C9-C10-C11 -60°, 0.083
- 4: C1-S2-C4-N5 -75°; C4-N5-O6-C7 167°; N5-O6-C7-O8 175°; O6-C7-C9-C10 -73°; C7-C9-C10-C11 120°, 0.086
- 5: C1-S2-C4-N5 -75°; C4-N5-O6-C7 172°; N5-O6-C7-O8 176°; O6-C7-C9-C10 -75°; C7-C9-C10-C11 -62°, 0.088

**ClCCO[SiH2]C1CCC1**

- 1: Cl1-C2-C3-O4 -180°; C2-C3-O4-Si5 -175°; C3-O4-Si5-C6 -179°; O4-Si5-C6-C7 -49°, 0.000
- 2: Cl1-C2-C3-O4 179°; C2-C3-O4-Si5 175°; C3-O4-Si5-C6 60°; O4-Si5-C6-C7 -72°, 0.012
- 3: Cl1-C2-C3-O4 -180°; C2-C3-O4-Si5 -179°; C3-O4-Si5-C6 179°; O4-Si5-C6-C7 -70°, 0.013
- 4: Cl1-C2-C3-O4 -180°; C2-C3-O4-Si5 -100°; C3-O4-Si5-C6 178°; O4-Si5-C6-C7 -69°, 0.027
- 5: Cl1-C2-C3-O4 178°; C2-C3-O4-Si5 147°; C3-O4-Si5-C6 81°; O4-Si5-C6-C7 46°, 0.029

**CC(C)c1cc2cccc(S)c2[nH]1**

- 1: C1-C2-C4-C5 -118°; C9-C10-S11-H25 102°, 0.000
- 2: C1-C2-C4-C5 66°; C9-C10-S11-H25 102°, 0.034